## Calculated bond strengths (isolated molecules, 298.15 K, some bonds left out, from a machine-learned potential, ±2 kJ/mol)

### Fc1c[nH]c(-c2ccccc2)n1

| bond | radicals formed | bond dissociation enthalpy (kJ/mol) |
| --- | --- | --- |
| N-H | FC1=C[N]C(c2ccccc2)=N1 + [H] | 355 |
| C-H | Fc1c[nH]c(-c2[c]cccc2)n1 + [H] | 466 |
| C-H | Fc1c[nH]c(-c2c[c]ccc2)n1 + [H] | 472 |
| C-H | Fc1c[nH]c(-c2cc[c]cc2)n1 + [H] | 473 |
| C-H | Fc1[c][nH]c(-c2ccccc2)n1 + [H] | 512 |
| C-C | Fc1c[nH][c]n1 + [c]1ccccc1 | 526 |
| C-F | [F] + [c]1c[nH]c(-c2ccccc2)n1 | 542 |

### C=CCNC=CC(C)C

| bond | radicals formed | bond dissociation enthalpy (kJ/mol) |
| --- | --- | --- |
| C-N | [CH2]C=C + CC(C)C=C[NH] | 230 |
| C-C | C=CCNC=C[CH]C + [CH3] | 300 |
| C-H | C=C[CH]NC=CC(C)C + [H] | 322 |
| C-H | C=CCNC=C[C](C)C + [H] | 345 |
| N-H | C=CC[N]C=CC(C)C + [H] | 352 |
| C-C | [CH]=C + [CH2]NC=CC(C)C | 386 |
| C-N | C=CC[NH] + [CH]=CC(C)C | 415 |
| C-C | [CH]=CNCC=C + C[CH]C | 416 |
| C-H | [CH2]C(C)C=CNCC=C + [H] | 429 |
| C-H | C=CCN[C]=CC(C)C + [H] | 449 |
| C-H | C=[C]CNC=CC(C)C + [H] | 453 |
| C-H | C=CCNC=[C]C(C)C + [H] | 459 |
| C-H | [CH]=CCNC=CC(C)C + [H] | 466 |

### CC(C)COC(=O)NCN(C)C

| bond | radicals formed | bond dissociation enthalpy (kJ/mol) |
| --- | --- | --- |
| C-N | [CH2]NC(=O)OCC(C)C + C[N]C | 320 |
| C-N | C[N]CNC(=O)OCC(C)C + [CH3] | 334 |
| C-C | C[CH]C + [CH2]OC(=O)NCN(C)C | 369 |
| C-C | [CH3] + C[CH]COC(=O)NCN(C)C | 374 |
| C-O | [CH2]C(C)C + CN(C)CNC([O])=O | 377 |
| C-N | CC(C)COC([NH])=O + [CH2]N(C)C | 380 |
| C-H | [CH2]N(C)CNC(=O)OCC(C)C + [H] | 385 |
| C-H | CC(C)COC(=O)N[CH]N(C)C + [H] | 394 |
| C-H | C[C](C)COC(=O)NCN(C)C + [H] | 410 |
| C-H | CC(C)[CH]OC(=O)NCN(C)C + [H] | 411 |
| C-O | CC(C)C[O] + CN(C)CN[C]=O | 414 |
| C-N | CC(C)CO[C]=O + CN(C)C[NH] | 427 |
| C-H | [CH2]C(C)COC(=O)NCN(C)C + [H] | 428 |
| N-H | CC(C)COC(=O)[N]CN(C)C + [H] | 451 |

### FC(F)C1CNSC1

| bond | radicals formed | bond dissociation enthalpy (kJ/mol) |
| --- | --- | --- |
| N-H | FC(F)C1C[N]SC1 + [H] | 330 |
| C-H | FC(F)C1[CH]SNC1 + [H] | 383 |
| C-C | F[CH]F + [CH]1CNSC1 | 390 |
| C-H | FC(F)C1[CH]NSC1 + [H] | 396 |
| C-H | FC(F)[C]1CNSC1 + [H] | 415 |
| C-H | F[C](F)C1CNSC1 + [H] | 424 |
| C-F | [F] + F[CH]C1CNSC1 | 508 |

### CSc1ccncc1OC(C)=O

| bond | radicals formed | bond dissociation enthalpy (kJ/mol) |
| --- | --- | --- |
| C-S | [CH3] + CC(=O)Oc1cnccc1[S] | 293 |
| C-O | CSc1ccncc1[O] + C[C]=O | 302 |
| C-S | C[S] + CC(=O)Oc1[c]ccnc1 | 364 |
| C-C | CSc1ccncc1O[C]=O + [CH3] | 393 |
| C-H | [CH2]Sc1ccncc1OC(C)=O + [H] | 394 |
| C-O | CSc1[c]cncc1 + CC([O])=O | 411 |
| C-H | [CH2]C(=O)Oc1cnccc1SC + [H] | 414 |
| C-H | CSc1ccn[c]c1OC(C)=O + [H] | 452 |
| C-H | CSc1c[c]ncc1OC(C)=O + [H] | 452 |
| C-H | CSc1[c]cncc1OC(C)=O + [H] | 474 |

### CN=C(C)C(=O)O

| bond | radicals formed | bond dissociation enthalpy (kJ/mol) |
| --- | --- | --- |
| C-N | [CH3] + CC(=[N])C(=O)O | 325 |
| C-H | [CH2]N=C(C)C(=O)O + [H] | 359 |
| C-C | C[C]=NC + O=[C]O | 376 |
| C-H | [CH2]C(=NC)C(=O)O + [H] | 382 |
| C-C | CN=[C]C(=O)O + [CH3] | 389 |
| C-O | CN=C(C)[C]=O + [OH] | 462 |

### C1CSc2snnc2C1

| bond | radicals formed | bond dissociation enthalpy (kJ/mol) |
| --- | --- | --- |
| C-H | [CH]1CCSc2snnc21 + [H] | 367 |
| C-H | [CH]1CCc2nnsc2S1 + [H] | 391 |
| C-H | [CH]1CSc2snnc2C1 + [H] | 413 |

### CC#CN(C(=O)O)c1ccc(Cl)cc1

| bond | radicals formed | bond dissociation enthalpy (kJ/mol) |
| --- | --- | --- |
| C-N | CC#C[N]c1ccc(Cl)cc1 + O=[C]O | 297 |
| C-N | CC#C[N]C(=O)O + Clc1cc[c]cc1 | 372 |
| C-H | [CH2]C#CN(C(=O)O)c1ccc(Cl)cc1 + [H] | 376 |
| C-Cl | CC#CN(C(=O)O)c1cc[c]cc1 + [Cl] | 407 |
| C-N | [C]#CC + O=C(O)[N]c1ccc(Cl)cc1 | 450 |
| C-O | CC#CN([C]=O)c1ccc(Cl)cc1 + [OH] | 450 |
| C-H | CC#CN(C(=O)O)c1[c]cc(Cl)cc1 + [H] | 472 |
| C-C | [CH3] + [C]#CN(C(=O)O)c1ccc(Cl)cc1 | 477 |
| C-H | CC#CN(C(=O)O)c1c[c]c(Cl)cc1 + [H] | 479 |